Relaxed molecules, calculated positions (pm). Atoms in the order of the SMILES, hydrogens last

CP(C)C(=C=O)CCF

{"atoms": ["C", "P", "C", "C", "C", "O", "C", "C", "F", "H", "H", "H", "H", "H", "H", "H", "H", "H", "H"],
 "positions": [[213.7, -140.4, 4.8], [104.6, -7.7, -59.9], [9.2, -105.9, -182.3], [-15.4, 13.2, 75.8], [-65.2, -98.5, 123.0], [-101.5, -203.2, 159.0], [-60.2, 150.4, 119.8], [-146.5, 218.9, 16.2], [-264.3, 147.8, -1.1], [272.0, -102.0, 88.3], [282.5, -170.2, -74.4], [157.8, -228.2, 37.3], [74.9, -132.4, -265.3], [-72.7, -45.5, -221.0], [-31.5, -197.3, -138.9], [27.4, 213.3, 137.2], [-115.3, 144.4, 213.6], [-96.0, 223.5, -80.2], [-173.2, 319.7, 48.1]]}

FC(F)(F)c1ccc(C2=C[C@H]3CC[C@@H]2C3)cc1

{"atoms": ["F", "C", "F", "F", "C", "C", "C", "C", "C", "C", "C", "C", "C", "C", "C", "C", "C", "H", "H", "H", "H", "H", "H", "H", "H", "H", "H", "H", "H", "H"],
 "positions": [[409.2, 279.7, 227.2], [311.8, 339.7, 158.1], [369.7, 408.5, 59.0], [256.2, 430.2, 240.2], [210.6, 242.1, 106.4], [130.7, 277.2, -2.2], [33.9, 189.5, -47.8], [14.9, 65.0, 13.8], [-85.3, -29.0, -36.3], [-136.8, -36.9, -160.5], [-220.2, -162.5, -167.9], [-119.2, -280.7, -165.1], [-60.2, -272.3, -21.8], [-135.3, -150.8, 39.3], [-274.0, -168.3, -24.2], [94.8, 32.2, 123.6], [192.4, 119.8, 169.6], [144.6, 372.9, -50.5], [-28.8, 217.6, -131.1], [-110.5, 24.7, -245.3], [-292.7, -167.2, -248.8], [-43.4, -270.9, -242.5], [-171.4, -375.2, -180.7], [47.6, -257.5, -21.6], [-82.0, -362.8, 34.9], [-131.3, -144.4, 147.7], [-341.6, -86.3, -0.8], [-320.2, -264.0, 0.4], [81.9, -63.1, 172.6], [254.5, 92.9, 253.8]]}